## Tautomers, calculated (isolated molecules, 298.15 K, machine-learned potential, ±0.5 kcal/mol)

tautomer A	tautomer B	ΔH (A to B) (kcal/mol)	ΔG (A to B) (kcal/mol)	B at equilibrium (%)
CCNC(=O)C(CCN)N(C)C	CCN=C(O)C(CCN)N(C)C	13.0	13.5	<1
CCNC(=O)C(CCN)N(C)C	CCNC(O)=C(CCN)N(C)C	24.5	24.7	<1
CCNC(=O)C(CO)C[N+](=O)[O-]	CCNC(O)=C(C=[N+]([O-])O)CO	31.0	31.1	<1
CCNC(=O)C(CO)C[N+](=O)[O-]	CCNC(=O)C(C=[N+]([O-])O)CO	8.0	8.4	<1
CCNC(=O)C(CO)C[N+](=O)[O-]	CCN=C(O)C(C=[N+]([O-])O)CO	21.3	22.3	<1
CCNC(=O)C(CO)C[N+](=O)[O-]	CCNC(O)=C(CO)C[N+](=O)[O-]	21.5	21.3	<1
CCNC(=O)C(O)CF	CCNC(O)C(=O)CF	20.7	20.1	<1
CCNC(=O)C(O)CF	CCNC(O)C(O)=CF	30.5	30.3	<1
CCNC(=O)C(O)CF	CCN=C(O)C(O)CF	14.5	14.9	<1
CCNC(=O)C(O)CF	CCNC(O)=C(O)CF	28.3	28.1	<1
CN(C)C(CC(C)(C)C)C(=O)NCC(F)(F)F	CN(C)C(CC(C)(C)C)C(O)=NCC(F)(F)F	12.9	13.1	<1
CN(C)C(CC(C)(C)C)C(=O)NCC(F)(F)F	CN(C)C(CC(C)(C)C)=C(O)NCC(F)(F)F	24.7	24.7	<1
CN(C)C(CCN)C(=O)NCC(F)(F)F	CN(C)C(CCN)=C(O)NCC(F)(F)F	19.0	19.7	<1
CN(C)C(CCN)C(=O)NCC(F)(F)F	CN(C)C(CCN)C(O)=NCC(F)(F)F	13.7	14.3	<1
CN(C)C(CF)C(=O)NCC=O	CN(C)C(CF)C(O)=NCC=O	12.8	12.6	<1
CN(C)C(CF)C(=O)NCC=O	CN(C)C(CF)C(O)=NC=CO	14.8	15.8	<1
CN(C)C(CF)C(=O)NCC=O	CN(C)C(CF)=C(O)NCC=O	21.1	21.2	<1
CN(C)C(CF)C(=O)NCC=O	CN(C)C(CF)=C(O)NC=CO	29.8	29.6	<1
CN(C)C(CS)C(=O)NCCN	CN(C)C(CS)C(O)=NCCN	15.0	14.6	<1
CN(C)C(CS)C(=O)NCCN	CN(C)C(CS)=C(O)NCCN	22.8	21.7	<1
CN(C)CC(CN)C(=O)NCF	CN(C)CC(CN)C(O)=NCF	13.3	13.8	<1
CN(C)CC(CN)C(=O)NCF	CN(C)CC(CN)=C(O)NCF	18.4	18.6	<1
CN(C)CC(Cc1ccccc1)C(=O)NCS	CN(C)CC(Cc1ccccc1)C(O)=NCS	15.2	15.6	<1
CN(C)CC(Cc1ccccc1)C(=O)NCS	CN(C)CC(Cc1ccccc1)=C(O)NCS	23.4	22.7	<1
CN(C)CC(N)C(=O)NCCc1ccccc1	CN(C)C=C(N)C(O)NCCc1ccccc1	26.8	26.0	<1
CN(C)CC(N)C(=O)NCCc1ccccc1	CN(C)CC(N)C(O)=NCCc1ccccc1	13.4	13.8	<1
CN(C)CC(N)C(=O)NCCc1ccccc1	CN(C)CC(N)=C(O)NCCc1ccccc1	24.1	23.9	<1
CN(C)CC(N)C(=O)NCCc1ccccc1	CN(C)CC(=N)C(O)NCCc1ccccc1	21.7	21.8	<1
CN(C)CNC(=O)C(CO)CF	CN(C)CN=C(O)C(CO)CF	8.7	9.3	<1
CN(C)CNC(=O)C(CO)CF	CN(C)CNC(O)=C(CO)CF	21.4	21.2	<1
CNC(=O)C(CNC(C)=O)C(C)=O	CNC(O)=C(CNC(C)=O)C(C)=O	3.4	3.9	<1
CNC(=O)C(CNC(C)=O)C(C)=O	C=C(O)C(CN=C(C)O)C(=O)NC	24.9	25.0	<1
CNC(=O)C(CNC(C)=O)C(C)=O	C=C(O)NCC(C(=C)O)C(=O)NC	36.7	38.1	<1
CNC(=O)C(CNC(C)=O)C(C)=O	C=C(O)NCC(C(=C)O)=C(O)NC	59.2	60.5	<1